**Computed proton affinities (gas phase, 298.15 K, ±2 kJ/mol)**

C#Cc1ccnc(C=O)c1

ion formed: atom, proton affinity (kJ/mol)
C#Cc1cc[nH+]c(C=O)c1: N, 912.9
C#Cc1ccnc(C=[OH+])c1: O, 837.1

COC(=O)c1ccc([N+](=O)[O-])o1

COC(=[OH+])c1ccc([N+](=O)[O-])o1: O, 810.9
C[OH+]C(=O)c1ccc([N+](=O)[O-])o1: O, 724.2